## Electron affinities of radicals (computed, gas phase, 298.15 K, ±1.9 kJ/mol)

| radical | anion | electron affinity (kJ/mol) |
| --- | --- | --- |
| C[C](C)S(C)(=O)=O | C[C-](C)S(C)(=O)=O | 163 |
| [CH2]S(=O)(=O)C(C)C | [CH2-]S(=O)(=O)C(C)C | 217 |
| [C]#Cc1ccc(F)cc1 | [C-]#Cc1ccc(F)cc1 | 315 |
| C=CC[SiH2]C[O] | C=CC[SiH2]C[O-] | 177 |
| C=CC(O)[CH]C(=O)O | C=CC(O)[CH-]C(=O)O | 218 |
| C=CC(O)CC([O])=O | C=CC(O)CC(=O)[O-] | 381 |